**Tautomers (calculated, isolated molecules, 298.15 K, ±1.9 kJ/mol)**

tautomer A,tautomer B,ΔH (A to B) (kJ/mol),ΔG (A to B) (kJ/mol)
CN(C)C1NC(=O)NC1=O,CN(C)C1NC(O)=NC1=O,75.8,76.9
CN(C)C1NC(=O)NC1=O,CN(C)C1N=C(O)N=C1O,120.5,122.8
CN(C)C1NC(=O)NC1=O,CN(C)c1nc(O)[nH]c1O,125.4,123.3
CN(C)C1NC(=O)NC1=O,CN(C)C1NC(=O)N=C1O,68.3,69.1
COC1NC(=O)NC1=O,COc1[nH]c(O)nc1O,131.9,128.9
COC1NC(=O)NC1=O,COc1nc(O)[nH]c1O,133.7,130.3
COC1NC(=O)NC1=O,COc1[nH]c(=O)[nH]c1O,111.6,108.2
COC1NC(=O)NC1=O,COC1N=C(O)N=C1O,123.0,124.6
COc1ccc(C2NC(=O)NC2=O)cc1,COc1ccc(-c2[nH]c(O)nc2O)cc1,95.5,95.1
COc1ccc(C2NC(=O)NC2=O)cc1,COc1ccc(-c2[nH]c(=O)[nH]c2O)cc1,78.1,76.5
COc1ccc(C2NC(=O)NC2=O)cc1,COc1ccc(-c2nc(O)[nH]c2O)cc1,113.5,112.7
COc1ccc(C2NC(=O)NC2=O)cc1,COc1ccc(C2N=C(O)NC2=O)cc1,67.0,67.6
CP(C)C1NC(=O)NC1=O,CP(C)c1[nH]c(O)nc1O,100.7,98.7
CP(C)C1NC(=O)NC1=O,CP(C)C1N=C(O)NC1=O,66.0,64.6
CP(C)C1NC(=O)NC1=O,CP(C)c1[nH]c(=O)[nH]c1O,75.1,70.0
CP(C)C1NC(=O)NC1=O,CP(C)C1N=C(O)N=C1O,112.5,112.5